## Effects of one substituent (calculated, gas phase, 298.15 K, from a machine-learned potential, ±0.02 eV)

### Bond dissociation enthalpy

substituent: molecule; product; bond dissociation enthalpy (eV)
dimethylamino: CC(=O)c1cccc(N(C)C)n1; CC(=O)c1cc[c]c(N(C)C)n1 + [H]; 4.833
phenyl: CC(=O)c1cccc(-c2ccccc2)n1; CC(=O)c1cc[c]c(-c2ccccc2)n1 + [H]; 4.856
tert-butyl: CC(=O)c1cccc(C(C)(C)C)n1; CC(=O)c1cc[c]c(C(C)(C)C)n1 + [H]; 4.859
ethyl: CCc1cccc(C(C)=O)n1; CCc1[c]ccc(C(C)=O)n1 + [H]; 4.903
isopropyl: CC(=O)c1cccc(C(C)C)n1; CC(=O)c1cc[c]c(C(C)C)n1 + [H]; 4.904
vinyl: C=Cc1cccc(C(C)=O)n1; C=Cc1[c]ccc(C(C)=O)n1 + [H]; 4.905
benzyl: CC(=O)c1cccc(Cc2ccccc2)n1; CC(=O)c1cc[c]c(Cc2ccccc2)n1 + [H]; 4.907
aminomethyl: CC(=O)c1cccc(CN)n1; CC(=O)c1cc[c]c(CN)n1 + [H]; 4.908
amino: CC(=O)c1cccc(N)n1; CC(=O)c1cc[c]c(N)n1 + [H]; 4.910
cyclopropyl: CC(=O)c1cccc(C2CC2)n1; CC(=O)c1cc[c]c(C2CC2)n1 + [H]; 4.912
H: CC(=O)c1ccccn1 (2-acetylpyridine); CC(=O)c1cc[c]cn1 + [H]; 4.924
hydroxymethyl: CC(=O)c1cccc(CO)n1; CC(=O)c1cc[c]c(CO)n1 + [H]; 4.927
methylthio: CSc1cccc(C(C)=O)n1; CSc1[c]ccc(C(C)=O)n1 + [H]; 4.936
mercapto: CC(=O)c1cccc(S)n1; CC(=O)c1cc[c]c(S)n1 + [H]; 4.938
ethynyl: C#Cc1cccc(C(C)=O)n1; C#Cc1[c]ccc(C(C)=O)n1 + [H]; 4.954
acetamido: CC(=O)Nc1cccc(C(C)=O)n1; CC(=O)Nc1[c]ccc(C(C)=O)n1 + [H]; 4.959
bromo: CC(=O)c1cccc(Br)n1; CC(=O)c1cc[c]c(Br)n1 + [H]; 4.973
trifluoromethyl: CC(=O)c1cccc(C(F)(F)F)n1; CC(=O)c1cc[c]c(C(F)(F)F)n1 + [H]; 4.980
chloro: CC(=O)c1cccc(Cl)n1; CC(=O)c1cc[c]c(Cl)n1 + [H]; 4.981
acetoxy: CC(=O)Oc1cccc(C(C)=O)n1; CC(=O)Oc1[c]ccc(C(C)=O)n1 + [H]; 4.982
methoxy: COc1cccc(C(C)=O)n1; COc1[c]ccc(C(C)=O)n1 + [H]; 4.984
cyano: CC(=O)c1cccc(C#N)n1; CC(=O)c1cc[c]c(C#N)n1 + [H]; 4.986
methoxycarbonyl: COC(=O)c1cccc(C(C)=O)n1; COC(=O)c1[c]ccc(C(C)=O)n1 + [H]; 4.991
hydroxy: CC(=O)c1cccc(O)n1; CC(=O)c1cc[c]c(O)n1 + [H]; 4.993
acetyl: CC(=O)c1cccc(C(C)=O)n1; CC(=O)c1[c]ccc(C(C)=O)n1 + [H]; 5.003
fluoro: CC(=O)c1cccc(F)n1; CC(=O)c1cc[c]c(F)n1 + [H]; 5.005
formyl: CC(=O)c1cccc(C=O)n1; CC(=O)c1cc[c]c(C=O)n1 + [H]; 5.008
nitro: CC(=O)c1cccc([N+](=O)[O-])n1; CC(=O)c1cc[c]c([N+](=O)[O-])n1 + [H]; 5.017
carbamoyl: CC(=O)c1cccc(C(N)=O)n1; CC(=O)c1cc[c]c(C(N)=O)n1 + [H]; 5.028
carboxy: CC(=O)c1cccc(C(=O)O)n1; CC(=O)c1cc[c]c(C(=O)O)n1 + [H]; 5.038
methylsulfonyl: CC(=O)c1cccc(S(C)(=O)=O)n1; CC(=O)c1cc[c]c(S(C)(=O)=O)n1 + [H]; 5.039

### Hydrogenation of the C=N bond with [H][H]

substituent: molecule; product; reaction enthalpy (eV)
chloro: C=CC(=N)CCl; C=CC(N)CCl; -0.907
acetyl: C=CC(=N)CC(C)=O; C=CC(N)CC(C)=O; -0.877
acetoxy: C=CC(=N)COC(C)=O; C=CC(N)COC(C)=O; -0.871
4-(trifluoromethyl)phenyl: C=CC(=N)Cc1ccc(C(F)(F)F)cc1; C=CC(N)Cc1ccc(C(F)(F)F)cc1; -0.851
2-thienyl: C=CC(=N)Cc1cccs1; C=CC(N)Cc1cccs1; -0.840
isopropenyl: C=CC(=N)CC(=C)C; C=CC(N)CC(=C)C; -0.821
chloromethyl: C=CC(=N)CCCl; C=CC(N)CCCl; -0.804
methylthio: C=CC(=N)CSC; C=CC(N)CSC; -0.789
H: C=CC(C)=N; C=CC(C)N; -0.783